Calculated reaction enthalpies from bond strengths (isolated molecules, 298.15 K, bond dissociation enthalpies in kJ/mol, ±2 kJ/mol):

CS(=O)(=O)CC(=O)C=CCS + O → CS(=O)(=O)CC(=O)C=CCO + S
Broken: C-S in CS(=O)(=O)CC(=O)C=CCS 237.8, O-H in O 496.4
Formed: C-O in CS(=O)(=O)CC(=O)C=CCO 318.1, S-H in S 380.5
ΔH = 734.2 - 698.6 = 35.6 kJ/mol

CS(=O)(=O)CC=CC(=O)CC#N + Br → N#CCBr + CS(=O)(=O)CC=CC=O
Broken: C-C in CS(=O)(=O)CC=CC(=O)CC#N 315.1, Br-H in Br 364.7
Formed: C-Br in N#CCBr 242.7, C-H in CS(=O)(=O)CC=CC=O 380.5
ΔH = 679.8 - 623.2 = 56.6 kJ/mol